## Calculated acidities (gas phase, 298.15 K, ±0.5 kcal/mol)

### COC1CC(=O)N(OC)C1

ion formed	atom	deprotonation enthalpy (kcal/mol)
COC1[CH-]C(=O)N(OC)C1	C	358.8

### CCC(=S)OCS(C)=O

ion formed	atom	deprotonation enthalpy (kcal/mol)
CCC(=S)O[CH-]S(C)=O	C	360.8
[CH2-]S(=O)COC(=S)CC	C	365.9

### CC(=O)CCC(=O)OOC(C)=O

ion formed	atom	deprotonation enthalpy (kcal/mol)
CC(=O)[CH-]CC(=O)OOC(C)=O	C	351.3
[CH2-]C(=O)CCC(=O)OOC(C)=O	C	358.4

### CC(=O)CC=C=COc1ccccc1

ion formed	atom	deprotonation enthalpy (kcal/mol)
CC(=O)[CH-]C=C=COc1ccccc1	C	345.6
[CH2-]C(=O)CC=C=COc1ccccc1	C	359.5

### CC(C)(C)N1CCOC(C(N)=O)C1

ion formed	atom	deprotonation enthalpy (kcal/mol)
CC(C)(C)N1CCOC(C([NH-])=O)C1	N	362.9
CC(C)(C)N1CCO[C-](C(N)=O)C1	C	376.3

### O=C(O)C1CCCC1Br

ion formed	atom	deprotonation enthalpy (kcal/mol)
O=C([O-])C1CCCC1Br	O	335.5